**Conformers, computed (gas phase, atoms numbered as in the SMILES, hydrogens last, ±0.4 kJ/mol)**

O=C(O)c1cccc(S)n1

conformer,shape,relative energy (kJ/mol)
1,O1-C2-O3-H11 -180°; O1-C2-C4-C5 0°; C7-C8-S9-H15 -179°; hydrogen bond O3-H···N10 1.99 Å,0.00
2,O1-C2-O3-H11 -180°; O1-C2-C4-C5 -1°; C7-C8-S9-H15 0°; hydrogen bond O3-H···N10 1.99 Å,2.41
3,O1-C2-O3-H11 0°; O1-C2-C4-C5 -1°; C7-C8-S9-H15 -179°,11.95
4,O1-C2-O3-H11 0°; O1-C2-C4-C5 -179°; C7-C8-S9-H15 -180°,16.54

O=Cc1cccc(Br)n1

conformer,shape,relative energy (kJ/mol)
1,O1-C2-C3-C4 1°,0.00
2,O1-C2-C3-C4 179°,17.64